## Computed torsional energies (gas phase, the rest relaxed at each angle, atoms numbered as in the SMILES, hydrogens last, ±0.4 kJ/mol)

### CO[C@@H]1CCCC1=O

C1-O2-C3-C4 angle (degrees): energy (kJ/mol)
-150: 4.8
-120: 12.6
-90: 9.5
-60: 11.7
-30: 21.5
0: 32.6
30: 26.4
60: 16.0
90: 22.3
120: 21.1
150: 10.1
180: 0.0

### Cc1cccc(C(=O)O)c1

C5-C6-C7-O8 angle (degrees): energy (kJ/mol)
-150: 4.5
-120: 17.3
-90: 27.0
-60: 18.4
-30: 5.2
0: 0.3
30: 5.2
60: 18.4
90: 27.0
120: 17.3
150: 4.5
180: 0.0

### CC(C)[C@@H]1CCOC1=O

C1-C2-C4-C5 angle (degrees): energy (kJ/mol)
-150: 7.9
-120: 15.3
-90: 4.6
-60: 0.0
-30: 14.8
0: 32.0
30: 19.4
60: 4.1
90: 9.3
120: 22.0
150: 14.3
180: 2.3

### Sc1ccccn1

H8-S1-C2-C3 angle (degrees): energy (kJ/mol)
-150: 4.3
-120: 12.9
-90: 18.0
-60: 15.0
-30: 7.7
0: 4.1
30: 7.7
60: 15.0
90: 18.0
120: 12.9
150: 4.3
180: 0.0

### O=[N+]([O-])C[C@@H](F)Cl

O1-N2-C4-C5 angle (degrees): energy (kJ/mol)
-150: 0.2
-120: 0.7
-90: 5.3
-60: 10.6
-30: 7.9
0: 3.1
30: 0.3
60: 0.7
90: 5.6
120: 10.6
150: 8.0
180: 3.0